Calculated deprotonation enthalpies (gas phase, 298.15 K, ±1.8 kJ/mol)

C#CCCB(C)C:

| ion formed | atom | deprotonation enthalpy (kJ/mol) |
| --- | --- | --- |
| [C-]#CCCB(C)C | C | 1562 |

CB(C)CB(O)O:

| ion formed | atom | deprotonation enthalpy (kJ/mol) |
| --- | --- | --- |
| CB(C)CB([O-])O | O | 1481 |

CB(C)CC#N:

| ion formed | atom | deprotonation enthalpy (kJ/mol) |
| --- | --- | --- |
| CB(C)[CH-]C#N | C | 1425 |

CB(C)CC(=O)O:

| ion formed | atom | deprotonation enthalpy (kJ/mol) |
| --- | --- | --- |
| CB(C)CC(=O)[O-] | O | 1442 |
| CB(C)[CH-]C(=O)O | C | 1449 |

CB(C)CC(C)=O:

| ion formed | atom | deprotonation enthalpy (kJ/mol) |
| --- | --- | --- |
| CB(C)[CH-]C(C)=O | C | 1452 |